Computed conformers (isolated molecules, atoms numbered as in the SMILES, hydrogens last, from a machine-learned potential, ±0.4 kJ/mol):

OC[C@H]1Cc2[nH]ccc2CCC[C@H]1[C@@H](O)/C=N/O:

conformer,shape,relative energy (kJ/mol)
1,H19-O1-C2-C3 -37°; O1-C2-C3-C4 -57°; C12-C13-C14-O15 -166°; C13-C14-O15-H36 -174°; C13-C14-C16-N17 128°; hydrogen bond O1-H···O15 1.92 Å,0.00
2,H19-O1-C2-C3 174°; O1-C2-C3-C4 52°; C12-C13-C14-O15 54°; C13-C14-O15-H36 141°; C13-C14-C16-N17 -129°; hydrogen bond O15-H···N17 2.09 Å,2.44
3,H19-O1-C2-C3 79°; O1-C2-C3-C4 -174°; C12-C13-C14-O15 -162°; C13-C14-O15-H36 129°; C13-C14-C16-N17 -119°; hydrogen bond O1-H···O15 2.05 Å; hydrogen bond O15-H···N17 1.99 Å,2.86
4,H19-O1-C2-C3 73°; O1-C2-C3-C4 -65°; C12-C13-C14-O15 175°; C13-C14-O15-H36 178°; C13-C14-C16-N17 132°,7.27
5,H19-O1-C2-C3 173°; O1-C2-C3-C4 -77°; C12-C13-C14-O15 56°; C13-C14-O15-H36 16°; C13-C14-C16-N17 -119°; hydrogen bond O15-H···O1 1.96 Å,13.72

OC[C@H]1Cc2[nH]ccc2CCC[C@H]1[C@@H](O)/C=N\O:

conformer,shape,relative energy (kJ/mol)
1,H19-O1-C2-C3 -47°; O1-C2-C3-C4 173°; C12-C13-C14-O15 58°; C13-C14-O15-H36 49°; C13-C14-C16-N17 -103°; hydrogen bond O1-H···O18 1.91 Å; hydrogen bond O15-H···O1 1.78 Å,0.00
2,H19-O1-C2-C3 177°; O1-C2-C3-C4 -67°; C12-C13-C14-O15 175°; C13-C14-O15-H36 74°; C13-C14-C16-N17 -76°; hydrogen bond O15-H···O18 1.96 Å,1.50
3,H19-O1-C2-C3 73°; O1-C2-C3-C4 58°; C12-C13-C14-O15 172°; C13-C14-O15-H36 74°; C13-C14-C16-N17 -76°; hydrogen bond O15-H···O18 1.97 Å,1.53
4,H19-O1-C2-C3 -74°; O1-C2-C3-C4 -64°; C12-C13-C14-O15 -179°; C13-C14-O15-H36 -179°; C13-C14-C16-N17 113°,3.43
5,H19-O1-C2-C3 -77°; O1-C2-C3-C4 -62°; C12-C13-C14-O15 174°; C13-C14-O15-H36 74°; C13-C14-C16-N17 -76°; hydrogen bond O15-H···O18 1.97 Å,5.39